# Acidities of N=C(N)Cc1ccco1, calculated (isolated molecules, 298.15 K, from a machine-learned potential, ±0.5 kcal/mol)

| ion formed | atom | deprotonation enthalpy (kcal/mol) |
| --- | --- | --- |
| N=C([NH-])Cc1ccco1 | N | 362.2 |